Calculated isomers (isolated molecules, 298.15 K)

C7H5ClO2 (±0.5 kcal/mol):

isomer: relative enthalpy (kcal/mol)
O=C(O)c1ccc(Cl)cc1: 0.0
O=C(O)c1cccc(Cl)c1: 0.5
O=C(O)c1ccccc1Cl: 5.4
O=C1C=CC(=O)C(CCl)=C1: 35.7
[O-]/[O+]=C\c1ccc(Cl)cc1: 111.8

C4H9NO3 (±0.4 kcal/mol):

N[C@H](O)CCC(=O)O: 0.0
CO[C@](C)(O)C(N)=O: 7.2
COCNCC(=O)O: 22.0
CNC(=O)COOC: 79.2

C12H14O3 (±0.2 kcal/mol):

O=CC[C@H](C[C@@H]1CO1)Oc1ccccc1: 0.0
O=CC[C@H](C[C@H]1CO1)Oc1ccccc1: 0.9

C4H6FNO3 (±0.19 kcal/mol):

O=[N+]([O-])[C@H]1C[C@H](F)CO1: 0.0
O=[N+]([O-])[C@H]1C[C@@H](F)CO1: 0.6

C6H17BO4Si (±0.2 kcal/mol):

C[Si](C)(C)[C@H](O)[C@H](O)CB(O)O: 0.0
C[Si](C)(C)[C@H](O)[C@@H](O)CB(O)O: 0.3

C4H7NS (±0.16 kcal/mol):

C=CC/N=C\S: 0.0
C=CC/N=C/S: 0.1